## Conformers, calculated (isolated molecules, atoms numbered as in the SMILES, hydrogens last, ±0.004 eV)

### C=Cc1ncn(/C=C\n2cnnn2)n1

conformer: shape | energy above the lowest (eV)
1: C1-C2-C3-N4 1°; C5-N6-C7-C8 -178°; C7-C8-N9-C10 -2° | 0.000
2: C1-C2-C3-N4 178°; C5-N6-C7-C8 176°; C7-C8-N9-C10 -13° | 0.047
3: C1-C2-C3-N4 0°; C5-N6-C7-C8 -41°; C7-C8-N9-C10 -42° | 0.075
4: C1-C2-C3-N4 -1°; C5-N6-C7-C8 -1°; C7-C8-N9-C10 177° | 0.080
5: C1-C2-C3-N4 179°; C5-N6-C7-C8 2°; C7-C8-N9-C10 177° | 0.134

### C[S@@](=O)C[C@@H](Cl)C#N

1: C1-S2-C4-C5 -171°; S2-C4-C5-Cl6 170° | 0.000
2: C1-S2-C4-C5 -78°; S2-C4-C5-Cl6 90° | 0.024
3: C1-S2-C4-C5 96°; S2-C4-C5-Cl6 173° | 0.079
4: C1-S2-C4-C5 55°; S2-C4-C5-Cl6 53° | 0.114
5: C1-S2-C4-C5 102°; S2-C4-C5-Cl6 -66° | 0.139

14
C[S@@](=O)C[C@@H](Cl)C#N conformer 1, 0.000 eV
C -1.311 1.054 -1.598
S -1.017 -0.369 -0.546
O -0.527 -1.468 -1.410
C 0.478 0.311 0.234
C 1.134 -0.786 1.058
Cl 2.748 -0.250 1.598
C 0.328 -1.144 2.225
N -0.343 -1.401 3.131
H -2.178 0.813 -2.208
H -0.439 1.214 -2.230
H -1.522 1.924 -0.979
H 1.154 0.605 -0.567
H 0.215 1.168 0.853
H 1.280 -1.669 0.439

14
C[S@@](=O)C[C@@H](Cl)C#N conformer 2, 0.024 eV
C 2.068 -0.035 0.620
S 0.843 1.274 0.541
O 0.888 1.820 -0.839
C -0.689 0.283 0.609
C -1.016 -0.352 -0.736
Cl -0.267 -1.966 -0.919
C -2.460 -0.492 -0.907
N -3.608 -0.578 -1.014
H 1.936 -0.600 1.541
H 3.032 0.468 0.628
H 1.982 -0.676 -0.252
H -0.640 -0.447 1.414
H -1.459 1.018 0.843
H -0.612 0.280 -1.530

14
C[S@@](=O)C[C@@H](Cl)C#N conformer 3, 0.079 eV
C 0.120 1.815 0.633
S 0.821 0.960 -0.778
O 2.268 1.263 -0.781
C 0.688 -0.741 -0.114
C -0.561 -1.467 -0.587
Cl -0.510 -3.170 -0.048
C -1.792 -0.854 -0.090
N -2.740 -0.325 0.308
H 0.743 1.604 1.500
H 0.152 2.876 0.397
H -0.909 1.497 0.789
H 1.563 -1.238 -0.528
H 0.759 -0.731 0.973
H -0.601 -1.488 -1.674

14
C[S@@](=O)C[C@@H](Cl)C#N conformer 4, 0.114 eV
C 1.923 0.389 0.211
S 0.845 0.911 -1.129
O 1.398 0.322 -2.368
C -0.560 -0.176 -0.722
C -1.107 -0.055 0.691
Cl -1.501 1.642 1.092
C -2.306 -0.878 0.847
N -3.238 -1.555 0.942
H 1.561 0.782 1.160
H 2.895 0.822 -0.011
H 1.997 -0.698 0.220
H -1.329 0.065 -1.453
H -0.204 -1.191 -0.904
H -0.374 -0.379 1.425